Effects of one substituent, calculated (gas phase, 298.15 K, machine-learned potential, ±0.03 eV):

Bond dissociation enthalpy:

substituent: molecule, product, bond dissociation enthalpy (eV)
acetamido: CC(=O)Nc1cccs1, CC(=O)Nc1cc[c]s1 + [H], 5.102
H: c1ccsc1, [c]1cccs1 + [H], 5.112
fluoro: Fc1cccs1, Fc1cc[c]s1 + [H], 5.116
benzyl: c1ccc(Cc2cccs2)cc1, [c]1ccc(Cc2ccccc2)s1 + [H], 5.087
hydroxymethyl: OCc1cccs1, OCc1cc[c]s1 + [H], 5.093
tert-butyl: CC(C)(C)c1cccs1, CC(C)(C)c1cc[c]s1 + [H], 5.091
nitro: O=[N+]([O-])c1cccs1, O=[N+]([O-])c1cc[c]s1 + [H], 5.103
methylthio: CSc1cccs1, CSc1cc[c]s1 + [H], 5.054

Deprotonation enthalpy:

substituent: molecule, product, deprotonation enthalpy (eV)
methoxymethyl: COCNC(=O)NCc1ccccc1, COCNC(=O)[N-]Cc1ccccc1, 15.249
cyclobutyl: O=C(NCc1ccccc1)NC1CCC1, O=C([N-]Cc1ccccc1)NC1CCC1, 15.404
fluoromethyl: O=C(NCF)NCc1ccccc1, O=C([N-]Cc1ccccc1)NCF, 15.153
acetoxy: CC(=O)ONC(=O)NCc1ccccc1, CC(=O)ONC(=O)[N-]Cc1ccccc1, 15.069
propargyl: C#CCNC(=O)NCc1ccccc1, C#CCNC(=O)[N-]Cc1ccccc1, 15.286
methoxycarbonyl: COC(=O)NC(=O)NCc1ccccc1, COC(=O)NC(=O)[N-]Cc1ccccc1, 15.344
chloromethyl: O=C(NCCl)NCc1ccccc1, O=C([N-]Cc1ccccc1)NCCl, 15.014
H: NC(=O)NCc1ccccc1, NC(=O)[N-]Cc1ccccc1, 15.455

Hydration of the carbonyl group with O:

substituent: molecule, product, reaction enthalpy (eV)
methylthio: CSCC(=O)c1cccc(C(C)(C)C)c1, CSCC(O)(O)c1cccc(C(C)(C)C)c1, -0.244
isopropyl: CC(C)CC(=O)c1cccc(C(C)(C)C)c1, CC(C)CC(O)(O)c1cccc(C(C)(C)C)c1, -0.099
acetoxy: CC(=O)OCC(=O)c1cccc(C(C)(C)C)c1, CC(=O)OCC(O)(O)c1cccc(C(C)(C)C)c1, -0.225
methoxycarbonyl: COC(=O)CC(=O)c1cccc(C(C)(C)C)c1, COC(=O)CC(O)(O)c1cccc(C(C)(C)C)c1, -0.288
carboxy: CC(C)(C)c1cccc(C(=O)CC(=O)O)c1, CC(C)(C)c1cccc(C(O)(O)CC(=O)O)c1, -0.281
cyano: CC(C)(C)c1cccc(C(=O)CC#N)c1, CC(C)(C)c1cccc(C(O)(O)CC#N)c1, -0.242
methylsulfonyl: CC(C)(C)c1cccc(C(=O)CS(C)(=O)=O)c1, CC(C)(C)c1cccc(C(O)(O)CS(C)(=O)=O)c1, -0.299
fluoro: CC(C)(C)c1cccc(C(=O)CF)c1, CC(C)(C)c1cccc(C(O)(O)CF)c1, -0.312